Bond dissociation enthalpies, calculated (gas phase, 298.15 K, some bonds left out, from a machine-learned potential, ±2 kJ/mol)

**CC(C)(C)CC#CCC(N)=O**

bond	radicals formed	bond dissociation enthalpy (kJ/mol)
C-C	[CH3] (methyl radical) + C[C](C)CC#CCC(N)=O	372.1
C-C	C[C](C)C (tert-butyl radical) + [CH2]C#CCC(N)=O	323.2
C-C	[CH2]C(C)(C)C + [C]#CCC(N)=O	531.5
C-C	[C]#CCC(C)(C)C + [CH2]C(N)=O	510.6
C-C	[CH2]C#CCC(C)(C)C + N[C]=O	321.2
C-N	CC(C)(C)CC#CC[C]=O + [NH2] (amino radical)	422.3
C-H	[CH2]C(C)(C)CC#CCC(N)=O + [H] (hydrogen atom)	429.5
C-H	CC(C)(C)[CH]C#CCC(N)=O + [H] (hydrogen atom)	376.5
C-H	CC(C)(C)CC#C[CH]C(N)=O + [H] (hydrogen atom)	358.1
N-H	CC(C)(C)CC#CCC([NH])=O + [H] (hydrogen atom)	477.7

**C=CC(NC=Cc1ccc(C#N)cc1)C(=O)OC**

bond	radicals formed	bond dissociation enthalpy (kJ/mol)
C-C	[CH]=C (vinyl radical) + COC(=O)[CH]NC=Cc1ccc(C#N)cc1	337.6
C-N	C=C[CH]C(=O)OC + N#Cc1ccc(C=C[NH])cc1	208.9
C-N	C=CC([NH])C(=O)OC + [CH]=Cc1ccc(C#N)cc1	433.3
C-C	[CH]=CNC(C=C)C(=O)OC + N#Cc1cc[c]cc1	503.6
C-C	C=CC(NC=Cc1cc[c]cc1)C(=O)OC + [C]#N	567.9
C-C	C=C[CH]NC=Cc1ccc(C#N)cc1 + CO[C]=O	299.9
C-O	C=CC([C]=O)NC=Cc1ccc(C#N)cc1 + C[O] (methoxy radical)	427.8
C-H	[CH]=CC(NC=Cc1ccc(C#N)cc1)C(=O)OC + [H] (hydrogen atom)	471.8
C-H	C=[C]C(NC=Cc1ccc(C#N)cc1)C(=O)OC + [H] (hydrogen atom)	461.8
C-H	C=C[C](NC=Cc1ccc(C#N)cc1)C(=O)OC + [H] (hydrogen atom)	307.4
N-H	C=CC([N]C=Cc1ccc(C#N)cc1)C(=O)OC + [H] (hydrogen atom)	357.3
C-H	C=CC(N[C]=Cc1ccc(C#N)cc1)C(=O)OC + [H] (hydrogen atom)	445.4
C-H	C=CC(NC=[C]c1ccc(C#N)cc1)C(=O)OC + [H] (hydrogen atom)	443.1
C-H	C=CC(NC=Cc1[c]cc(C#N)cc1)C(=O)OC + [H] (hydrogen atom)	468.4
C-H	C=CC(NC=Cc1c[c]c(C#N)cc1)C(=O)OC + [H] (hydrogen atom)	477.1
C-H	[CH2]OC(=O)C(C=C)NC=Cc1ccc(C#N)cc1 + [H] (hydrogen atom)	427.5

**CC(=O)OC1CC([N+](=O)[O-])CCC1O**

bond	radicals formed	bond dissociation enthalpy (kJ/mol)
C-C	[CH3] (methyl radical) + O=[C]OC1CC([N+](=O)[O-])CCC1O	398.3
C-O	C[C]=O (acetyl radical) + [O]C1CC([N+](=O)[O-])CCC1O	421.6
C-O	CC([O])=O + O=[N+]([O-])C1C[CH]C(O)CC1	383.4
C-O	CC(=O)OC1[CH]CCC([N+](=O)[O-])C1 + [OH] (hydroxyl radical)	409.3
C-H	[CH2]C(=O)OC1CC([N+](=O)[O-])CCC1O + [H] (hydrogen atom)	415.7
C-H	CC(=O)O[C]1CC([N+](=O)[O-])CCC1O + [H] (hydrogen atom)	421.8
C-H	CC(=O)OC1[CH]C([N+](=O)[O-])CCC1O + [H] (hydrogen atom)	424.1
C-H	CC(=O)OC1C[C]([N+](=O)[O-])CCC1O + [H] (hydrogen atom)	397.3
C-H	CC(=O)OC1CC([N+](=O)[O-])[CH]CC1O + [H] (hydrogen atom)	421.0
C-H	CC(=O)OC1CC([N+](=O)[O-])C[CH]C1O + [H] (hydrogen atom)	421.9
C-H	CC(=O)OC1CC([N+](=O)[O-])CC[C]1O + [H] (hydrogen atom)	384.7
O-H	CC(=O)OC1CC([N+](=O)[O-])CCC1[O] + [H] (hydrogen atom)	452.4
C-N	CC(=O)OC1C[CH]CCC1O + O=[N+][O-]	260.0

**CC(=O)C(O)C=CC(=O)N(C)C**

bond	radicals formed	bond dissociation enthalpy (kJ/mol)
C-C	[CH3] (methyl radical) + CN(C)C(=O)C=CC(O)[C]=O	365.8
C-C	C[C]=O (acetyl radical) + CN(C)C(=O)C=C[CH]O	232.2
C-O	CC(=O)[CH]C=CC(=O)N(C)C + [OH] (hydroxyl radical)	328.2
C-C	CC(=O)[CH]O + [CH]=CC(=O)N(C)C	357.7
C-C	[CH]=CC(O)C(C)=O + CN(C)[C]=O	410.6
C-N	CC(=O)C(O)C=C[C]=O + C[N]C	382.0
C-N	C[N]C(=O)C=CC(O)C(C)=O + [CH3] (methyl radical)	369.2
C-H	[CH2]C(=O)C(O)C=CC(=O)N(C)C + [H] (hydrogen atom)	399.8
C-H	CC(=O)[C](O)C=CC(=O)N(C)C + [H] (hydrogen atom)	278.3
O-H	CC(=O)C([O])C=CC(=O)N(C)C + [H] (hydrogen atom)	460.6
C-H	CC(=O)C(O)[C]=CC(=O)N(C)C + [H] (hydrogen atom)	456.2
C-H	CC(=O)C(O)C=[C]C(=O)N(C)C + [H] (hydrogen atom)	445.0
C-H	[CH2]N(C)C(=O)C=CC(O)C(C)=O + [H] (hydrogen atom)	385.5